Vibrations (computed, gas phase, harmonic):

O/N=C\C1CC1, C4H7NO

Vibrational wavenumbers, cm⁻¹: 62, 219, 252, 342, 401, 581, 663, 780, 838, 879, 886, 934, 934, 967, 1058, 1082, 1139, 1208, 1216, 1223, 1321, 1346, 1424, 1477, 1515, 1718, 3148, 3153, 3158, 3229, 3236, 3251, 3851
Zero-point energy: 284.0 kJ/mol
Entropy at 298.15 K (vibrations below 60 cm^-1 counted as 60): 327.5 J/(mol K)
Rotational constants (GHz): 10.044, 2.044, 1.958

O/N=C\[C@@H]1CO1, C3H5NO2

Vibrational wavenumbers, cm⁻¹: 58, 226, 264, 373, 419, 591, 662, 858, 873, 886, 931, 960, 1095, 1160, 1166, 1194, 1272, 1303, 1358, 1434, 1528, 1716, 3114, 3189, 3199, 3213, 3849
Zero-point energy: 220.7 kJ/mol
Entropy at 298.15 K (vibrations below 60 cm^-1 counted as 60): 324.2 J/(mol K)
Rotational constants (GHz): 10.842, 2.107, 1.985

O/N=C\CCl, C2H4ClNO

Vibrational wavenumbers, cm⁻¹: 43, 207, 308, 392, 502, 642, 815, 837, 936, 954, 1089, 1187, 1270, 1328, 1380, 1472, 1705, 3093, 3147, 3208, 3848
Zero-point energy: 169.6 kJ/mol
Entropy at 298.15 K (vibrations below 60 cm^-1 counted as 60): 320.5 J/(mol K)
Rotational constants (GHz): 17.010, 1.736, 1.591